Binding of pairs of molecules, computed (isolated molecules, best geometry found, against the relaxed molecules far apart, from a machine-learned potential, ±0.004 eV):

pair: interaction energy (eV) | closest contact
N#Cc1ccccc1 (benzonitrile) with N#N (nitrogen): -0.062 | C···N 3.48 Å